## Reaction thermochemistry (calculated, isolated molecules, 298.15 K, ±0.6 kcal/mol)

reaction: type | ΔH (kcal/mol) | ΔG (kcal/mol) | log10 K
CC(=O)O + CP(C)CC(=O)O = CC(=O)OOC(=O)CP(C)C + [H][H]: reverse of the reduction of the peroxide with hydrogen | 78.2 | 82.4 | -60.4
CC(=O)OOC=O + CCP(C)C = CC(=O)OOC(=O)CP(C)C + C: reverse of the exchange of groups with methane | -13.5 | -10.4 | 7.6
C=CC(=O)NC[N+](=O)[O-] + O = O=C(CCO)NC[N+](=O)[O-]: reverse of the loss of water | -11.2 | 0.3 | -0.2
CCCO + O=CNC[N+](=O)[O-] = O=C(CCO)NC[N+](=O)[O-] + C: reverse of the exchange of groups with methane | -12.6 | -9.8 | 7.2